Bond dissociation enthalpy by substituent, computed (isolated molecules, 298.15 K, ±2 kJ/mol):

substituent: molecule | product | bond dissociation enthalpy (kJ/mol)
dimethylamino: C=CCN(C)C(=O)CN(C)C | C=C[CH]N(C)C(=O)CN(C)C + [H] | 344.1
methyl: C=CCN(C)C(=O)CC | C=C[CH]N(C)C(=O)CC + [H] | 344.7
H: C=CCN(C)C(C)=O | C=C[CH]N(C)C(C)=O + [H] | 344.8
vinyl: C=CCC(=O)N(C)CC=C | C=C[CH]N(C)C(=O)CC=C + [H] | 346.2
acetoxy: C=CCN(C)C(=O)COC(C)=O | C=C[CH]N(C)C(=O)COC(C)=O + [H] | 346.7
benzyl: C=CCN(C)C(=O)CCc1ccccc1 | C=C[CH]N(C)C(=O)CCc1ccccc1 + [H] | 346.9
ethynyl: C#CCC(=O)N(C)CC=C | C#CCC(=O)N(C)[CH]C=C + [H] | 347.2
chloro: C=CCN(C)C(=O)CCl | C=C[CH]N(C)C(=O)CCl + [H] | 347.7
hydroxy: C=CCN(C)C(=O)CO | C=C[CH]N(C)C(=O)CO + [H] | 348.2
acetyl: C=CCN(C)C(=O)CC(C)=O | C=C[CH]N(C)C(=O)CC(C)=O + [H] | 349.1
formyl: C=CCN(C)C(=O)CC=O | C=C[CH]N(C)C(=O)CC=O + [H] | 349.2
carbamoyl: C=CCN(C)C(=O)CC(N)=O | C=C[CH]N(C)C(=O)CC(N)=O + [H] | 350.3
hydroxymethyl: C=CCN(C)C(=O)CCO | C=C[CH]N(C)C(=O)CCO + [H] | 350.3
cyclopropyl: C=CCN(C)C(=O)CC1CC1 | C=C[CH]N(C)C(=O)CC1CC1 + [H] | 350.5
nitro: C=CCN(C)C(=O)C[N+](=O)[O-] | C=C[CH]N(C)C(=O)C[N+](=O)[O-] + [H] | 350.8
fluoro: C=CCN(C)C(=O)CF | C=C[CH]N(C)C(=O)CF + [H] | 350.9
ethyl: C=CCN(C)C(=O)CCC | C=C[CH]N(C)C(=O)CCC + [H] | 350.9
carboxy: C=CCN(C)C(=O)CC(=O)O | C=C[CH]N(C)C(=O)CC(=O)O + [H] | 351.6
bromo: C=CCN(C)C(=O)CBr | C=C[CH]N(C)C(=O)CBr + [H] | 352.2
aminomethyl: C=CCN(C)C(=O)CCN | C=C[CH]N(C)C(=O)CCN + [H] | 352.3